Heats of reaction (computed, gas phase, 298.15 K, ±3 kJ/mol):

reaction: reaction enthalpy (kJ/mol); ΔG (kJ/mol)
- OCCC1C=COC=C1 + bromine, BrBr ⇌ OCCC1C=COC(Br)C1Br: -112; -62
- OCCC1C=COC=C1 + methane, C ⇌ CC1C=COC=C1 + ethanol, CCO: 12; 2
- OCCC1C=COC=C1 + hydrogen chloride, Cl ⇌ OCCC1C=COCC1Cl: -48; -2
- OCCC1C=COC=C1 + chlorine, ClCl ⇌ OC(Cl)CC1C=COC=C1 + hydrogen chloride, Cl: -143; -141
- OCCC1C=COC=C1 + hydrogen, [H][H] ⇌ OCCC1C=COCC1: -105; -69
- OCCC1C=COC=C1 ⇌ C=CC1C=COC=C1 + water, O: 37; -11
- OCCC1C=COC=C1 + chlorine, ClCl ⇌ OCCC1(Cl)C=COC=C1 + hydrogen chloride, Cl: -142; -138
- OCCC1C=COC=C1 + water, O ⇌ OCCC1C=COCC1O: -32; 18
- OCCc1cccc2[nH]ncc12 + chlorine, ClCl ⇌ OCCc1ccc(Cl)c2[nH]ncc12 + hydrogen chloride, Cl: -123; -121
- OCCc1cccc2[nH]ncc12 + methane, C ⇌ CCc1cccc2[nH]ncc12 + methanol, CO: 28; 19
- OCCc1cccc2[nH]ncc12 + chlorine, ClCl ⇌ OCCc1cc(Cl)cc2[nH]ncc12 + hydrogen chloride, Cl: -121; -119
- OCCc1cccc2[nH]ncc12 ⇌ O=CCc1cccc2[nH]ncc12 + hydrogen, [H][H]: 76; 38
- OCCc1cccc2[nH]ncc12 + nitric acid, O[N+](=O)[O-] ⇌ O=[N+]([O-])c1cc(CCO)c2cn[nH]c2c1 + water, O: -125; -119
- OCCc1cccc2[nH]ncc12 + chlorine, ClCl ⇌ OC(Cl)Cc1cccc2[nH]ncc12 + hydrogen chloride, Cl: -141; -137
- C=Cc1cc(S)nc([N+](=O)[O-])c1 + chlorine, ClCl ⇌ C=Cc1cc([N+](=O)[O-])nc(S)c1Cl + hydrogen chloride, Cl: -114; -110
- C=Cc1cc(S)nc([N+](=O)[O-])c1 + 1,3-butadiene, C=CC=C ⇌ O=[N+]([O-])c1cc(C2CC=CCC2)cc(S)n1: -161; -99
- C=Cc1cc(S)nc([N+](=O)[O-])c1 + methane, C ⇌ ethylene, C=C + Cc1cc(S)nc([N+](=O)[O-])c1: 25; 19
- C=Cc1cc(S)nc([N+](=O)[O-])c1 + hydrogen bromide, Br ⇌ O=[N+]([O-])c1cc(CCBr)cc(S)n1: -62; -15
- C=Cc1cc(S)nc([N+](=O)[O-])c1 + nitric acid, O[N+](=O)[O-] ⇌ C=Cc1cc(S)nc([N+](=O)[O-])c1[N+](=O)[O-] + water, O: -71; -64
- C=Cc1cc(S)nc([N+](=O)[O-])c1 + chlorine, ClCl ⇌ C=Cc1cc(S)nc([N+](=O)[O-])c1Cl + hydrogen chloride, Cl: -92; -91
- C=Cc1cc(S)nc([N+](=O)[O-])c1 + bromine, BrBr ⇌ O=[N+]([O-])c1cc(C(Br)CBr)cc(S)n1: -103; -53
- C=Cc1cc(S)nc([N+](=O)[O-])c1 + hydrogen chloride, Cl ⇌ CC(Cl)c1cc(S)nc([N+](=O)[O-])c1: -55; -9